# Calculated conformers of N#C[C@H]1CO[C@H]2CNC[C@@H]12 (isolated molecules, atoms numbered as in the SMILES, hydrogens last, ±0.1 kcal/mol)

conformer: shape, energy above the lowest (kcal/mol)
1: differs in other angles, 0.00
2: differs in other angles, 1.91
3: differs in other angles, 2.78